## Computed acidities of COC1CCNN1 (gas phase, 298.15 K, from a machine-learned potential, ±1.8 kJ/mol)

ion formed	atom	deprotonation enthalpy (kJ/mol)
COC1CCN[N-]1	N	1589.8
COC1CC[N-]N1	N	1640.9